**Computed deprotonation enthalpies (gas phase, 298.15 K, ±0.02 eV)**

**NC(=O)c1cocn1**

ion formed: atom; deprotonation enthalpy (eV)
[NH-]C(=O)c1cocn1: N; 15.590

**CC(C)(C)CS(N)(=O)=O**

CC(C)(C)CS([NH-])(=O)=O: N; 14.966
CC(C)(C)[CH-]S(N)(=O)=O: C; 15.960